Bond strengths (computed, gas phase, 298.15 K, from a machine-learned potential, ±0.5 kcal/mol)

ClC1CCCC1Cl

bond	radicals formed	bond dissociation enthalpy (kcal/mol)
C-Cl	[Cl] + ClC1[CH]CCC1	81.4
C-H	Cl[C]1CCCC1Cl + [H]	94.2
C-H	ClC1[CH]CCC1Cl + [H]	96.0
C-H	ClC1C[CH]CC1Cl + [H]	97.3

NCc1ccc(Cl)s1

bond	radicals formed	bond dissociation enthalpy (kcal/mol)
C-N	[NH2] + [CH2]c1ccc(Cl)s1	70.0
C-C	[CH2]N + Clc1cc[c]s1	100.5
C-Cl	NCc1cc[c]s1 + [Cl]	97.5
N-H	[NH]Cc1ccc(Cl)s1 + [H]	100.9
C-H	N[CH]c1ccc(Cl)s1 + [H]	79.0
C-H	NCc1[c]cc(Cl)s1 + [H]	114.9
C-H	NCc1c[c]c(Cl)s1 + [H]	116.8

C=CCC=NOC(C)=O

bond	radicals formed	bond dissociation enthalpy (kcal/mol)
C-C	[CH]=C + [CH2]C=NOC(C)=O	86.7
C-C	[CH2]C=C + [CH]=NOC(C)=O	82.3
N-O	C=CCC=[N] + CC([O])=O	50.4
C-O	C=CCC=N[O] + C[C]=O	73.1
C-C	C=CCC=NO[C]=O + [CH3]	92.0
C-H	[CH]=CCC=NOC(C)=O + [H]	111.4
C-H	C=[C]CC=NOC(C)=O + [H]	108.8
C-H	C=C[CH]C=NOC(C)=O + [H]	77.8
C-H	C=CC[C]=NOC(C)=O + [H]	104.1
C-H	[CH2]C(=O)ON=CCC=C + [H]	98.6

Cc1cc(N)cc(S)c1

bond	radicals formed	bond dissociation enthalpy (kcal/mol)
C-C	[CH3] + Nc1c[c]cc(S)c1	103.0
C-N	Cc1c[c]cc(S)c1 + [NH2]	104.1
C-S	Cc1c[c]cc(N)c1 + [SH]	87.7
C-H	[CH2]c1cc(N)cc(S)c1 + [H]	89.9
C-H	Cc1[c]c(N)cc(S)c1 + [H]	113.7
N-H	Cc1cc([NH])cc(S)c1 + [H]	91.0
C-H	Cc1cc(N)[c]c(S)c1 + [H]	113.7
S-H	Cc1cc(N)cc([S])c1 + [H]	80.1
C-H	Cc1[c]c(S)cc(N)c1 + [H]	113.7